Relaxed molecules, calculated positions (Å). Atoms in the order of the SMILES, hydrogens last

## CCC#CC(C)(C)C

{"atoms": ["C", "C", "C", "C", "C", "C", "C", "C", "H", "H", "H", "H", "H", "H", "H", "H", "H", "H", "H", "H", "H", "H"],
 "positions": [[-2.285, 1.046, 2.535], [-2.536, 0.444, 1.154], [-1.294, 0.165, 0.434], [-0.253, -0.059, -0.137], [1.006, -0.34, -0.843], [2.185, -0.094, 0.103], [1.012, -1.801, -1.301], [1.124, 0.58, -2.061], [-3.227, 1.235, 3.047], [-1.744, 1.987, 2.45], [-1.689, 0.369, 3.145], [-3.148, 1.124, 0.559], [-3.106, -0.482, 1.252], [3.124, -0.306, -0.412], [2.199, 0.942, 0.438], [2.117, -0.737, 0.979], [0.173, -1.999, -1.968], [1.939, -2.021, -1.833], [0.935, -2.473, -0.447], [2.057, 0.376, -2.588], [0.295, 0.418, -2.749], [1.118, 1.626, -1.757]]}

Triple bond: C3#C4

Angles: C1–C2–C3 112°, C2–C3–C4 179°, C3–C4–C5 179°, C4–C5–C6 109°, C4–C5–C7 109°, C4–C5–C8 109°, C6–C5–C7 110°, C6–C5–C8 110°, C7–C5–C8 110°

## CC(=O)O[C@H](CCF)C(F)(F)F

{"atoms": ["C", "C", "O", "O", "C", "C", "C", "F", "C", "F", "F", "F", "H", "H", "H", "H", "H", "H", "H", "H"],
 "positions": [[-1.152, 1.223, -2.455], [-0.379, 0.159, -1.741], [-0.085, -0.917, -2.177], [-0.065, 0.573, -0.478], [0.663, -0.346, 0.329], [0.1, -0.308, 1.735], [-1.324, -0.804, 1.78], [-1.366, -2.13, 1.37], [2.123, 0.07, 0.301], [2.865, -0.81, 0.981], [2.592, 0.128, -0.944], [2.312, 1.272, 0.856], [-1.22, 0.97, -3.506], [-0.675, 2.19, -2.321], [-2.153, 1.28, -2.029], [0.601, -1.344, -0.102], [0.72, -0.927, 2.383], [0.132, 0.715, 2.112], [-1.966, -0.233, 1.112], [-1.72, -0.758, 2.793]]}

Double bond: C2=O3

Angles: C1–C2–O3 126°, C1–C2–O4 110°, O3–C2–O4 124°, C2–O4–C5 117°, O4–C5–C6 109°, O4–C5–C9 108°, C6–C5–C9 112°, C5–C6–C7 112°, C6–C7–F8 109°, C5–C9–F10 110°, C5–C9–F11 112°, C5–C9–F12 112°, F10–C9–F11 108°, F10–C9–F12 108°, F11–C9–F12 107°

## N=C(Cc1ccccc1)CC(F)(F)F

{"atoms": ["N", "C", "C", "C", "C", "C", "C", "C", "C", "C", "C", "F", "F", "F", "H", "H", "H", "H", "H", "H", "H", "H", "H", "H"],
 "positions": [[0.918, 1.451, 1.091], [1.307, 0.731, 0.118], [0.52, -0.392, -0.533], [-0.798, -0.672, 0.129], [-1.97, -0.095, -0.358], [-3.189, -0.334, 0.266], [-3.249, -1.151, 1.389], [-2.085, -1.727, 1.885], [-0.867, -1.486, 1.259], [2.698, 0.995, -0.411], [2.747, 1.402, -1.862], [1.885, 2.384, -2.139], [3.968, 1.835, -2.191], [2.461, 0.384, -2.689], [-0.018, 1.171, 1.385], [0.366, -0.138, -1.582], [1.149, -1.287, -0.533], [-1.925, 0.54, -1.232], [-4.09, 0.115, -0.126], [-4.197, -1.341, 1.872], [-2.124, -2.364, 2.757], [0.038, -1.935, 1.648], [3.324, 0.107, -0.313], [3.133, 1.802, 0.172]]}

Double bond: N1=C2
Aromatic bonds: C4:C5, C4:C9, C5:C6, C6:C7, C7:C8, C8:C9

Angles: N1–C2–C3 126°, N1–C2–C10 117°, C3–C2–C10 117°, C2–C3–C4 114°, C3–C4–C5 120°, C3–C4–C9 121°, C5–C4–C9 119°, C4–C5–C6 121°, C5–C6–C7 120°, C6–C7–C8 120°, C7–C8–C9 120°, C4–C9–C8 121°, C2–C10–C11 114°, C10–C11–F12 112°, C10–C11–F13 111°, C10–C11–F14 112°, F12–C11–F13 107°, F12–C11–F14 107°, F13–C11–F14 107°

## CC(C)[C@@H]1C=C[C@H](CCl)C=C1

{"atoms": ["C", "C", "C", "C", "C", "C", "C", "C", "Cl", "C", "C", "H", "H", "H", "H", "H", "H", "H", "H", "H", "H", "H", "H", "H", "H", "H"],
 "positions": [[1.395, -2.415, 1.192], [0.117, -1.758, 0.685], [-0.487, -0.856, 1.752], [0.354, -1.01, -0.65], [1.296, 0.148, -0.509], [0.981, 1.412, -0.792], [-0.368, 1.842, -1.282], [-1.06, 2.773, -0.287], [-0.169, 4.311, -0.088], [-1.273, 0.673, -1.544], [-0.948, -0.589, -1.26], [2.126, -1.665, 1.5], [1.854, -3.041, 0.425], [1.186, -3.041, 2.059], [-0.602, -2.553, 0.461], [0.208, -0.06, 2.019], [-1.412, -0.394, 1.407], [-0.707, -1.426, 2.654], [0.817, -1.744, -1.322], [2.298, -0.073, -0.16], [1.72, 2.192, -0.662], [-0.246, 2.412, -2.21], [-2.056, 3.037, -0.63], [-1.121, 2.311, 0.695], [-2.24, 0.891, -1.981], [-1.66, -1.379, -1.473]]}

Double bonds: C5=C6, C10=C11

Angles: C1–C2–C3 111°, C1–C2–C4 112°, C3–C2–C4 112°, C2–C4–C5 113°, C2–C4–C11 111°, C5–C4–C11 112°, C4–C5–C6 124°, C5–C6–C7 124°, C6–C7–C8 112°, C6–C7–C10 112°, C8–C7–C10 108°, C7–C8–Cl9 112°, C7–C10–C11 124°, C4–C11–C10 124°

## O[C@H](Cc1ccccc1)[C@H](O)CC(F)F

{"atoms": ["O", "C", "C", "C", "C", "C", "C", "C", "C", "C", "O", "C", "C", "F", "F", "H", "H", "H", "H", "H", "H", "H", "H", "H", "H", "H", "H", "H", "H"],
 "positions": [[1.083, 0.784, 1.343], [0.426, -0.287, 0.674], [-0.718, 0.23, -0.194], [-0.217, 1.217, -1.212], [-0.28, 2.59, -0.973], [0.244, 3.498, -1.89], [0.842, 3.041, -3.058], [0.912, 1.673, -3.307], [0.386, 0.771, -2.39], [-0.028, -1.206, 1.796], [1.087, -1.57, 2.592], [-0.642, -2.496, 1.293], [-1.034, -3.4, 2.431], [-2.023, -2.817, 3.164], [-1.545, -4.561, 1.934], [1.4, 1.406, 0.682], [1.146, -0.829, 0.05], [-1.192, -0.61, -0.703], [-1.464, 0.698, 0.451], [-0.749, 2.949, -0.066], [0.182, 4.558, -1.692], [1.248, 3.744, -3.772], [1.371, 1.31, -4.216], [0.439, -0.292, -2.591], [-0.759, -0.662, 2.403], [1.57, -0.758, 2.768], [-1.542, -2.305, 0.709], [0.077, -3.029, 0.67], [-0.217, -3.645, 3.103]]}

Aromatic bonds: C4:C5, C4:C9, C5:C6, C6:C7, C7:C8, C8:C9

Angles: O1–C2–C3 111°, O1–C2–C10 104°, C3–C2–C10 114°, C2–C3–C4 111°, C3–C4–C5 121°, C3–C4–C9 120°, C5–C4–C9 119°, C4–C5–C6 121°, C5–C6–C7 120°, C6–C7–C8 120°, C7–C8–C9 120°, C4–C9–C8 121°, C2–C10–O11 110°, C2–C10–C12 113°, O11–C10–C12 107°, C10–C12–C13 111°, C12–C13–F14 110°, C12–C13–F15 109°, F14–C13–F15 107°

## COC/C=C\C(=O)COC(F)(F)F

{"atoms": ["C", "O", "C", "C", "C", "C", "O", "C", "O", "C", "F", "F", "F", "H", "H", "H", "H", "H", "H", "H", "H", "H"],
 "positions": [[-4.071, 1.81, 0.578], [-3.144, 1.417, -0.406], [-1.984, 0.869, 0.178], [-1.059, 0.498, -0.93], [0.163, -0.044, -0.816], [0.758, -0.35, 0.49], [0.197, -0.145, 1.55], [2.148, -0.958, 0.563], [2.689, -1.137, -0.749], [3.894, -1.723, -0.783], [4.818, -1.026, -0.116], [4.271, -1.821, -2.042], [3.878, -2.949, -0.25], [-3.645, 2.572, 1.239], [-4.935, 2.222, 0.065], [-4.384, 0.957, 1.188], [-1.508, 1.586, 0.856], [-2.228, -0.01, 0.788], [-1.447, 0.706, -1.92], [0.739, -0.265, -1.7], [2.782, -0.291, 1.145], [2.07, -1.917, 1.074]]}

Double bonds: C4=C5, C6=O7

Angles: C1–O2–C3 111°, O2–C3–C4 107°, C3–C4–C5 127°, C4–C5–C6 122°, C5–C6–O7 124°, C5–C6–C8 120°, O7–C6–C8 117°, C6–C8–O9 111°, C8–O9–C10 115°, O9–C10–F11 112°, O9–C10–F12 108°, O9–C10–F13 112°, F11–C10–F12 109°, F11–C10–F13 107°, F12–C10–F13 108°